Computed conformers of CN(C)c1nnsc1OC[C@@H]1CCC[C@H](S(N)(=O)=O)[C@@H]1N (gas phase, atoms numbered as in the SMILES, hydrogens last, machine-learned potential, ±0.1 kcal/mol):

conformer: shape | relative energy (kcal/mol)
1: C1-N2-C4-N5 13°; S7-C8-O9-C10 -88°; C8-O9-C10-C11 -157°; O9-C10-C11-C12 -176°; C14-C15-S16-N17 66°; C10 on C11 equatorial; S16 on C15 equatorial; N21 on C20 axial; hydrogen bond N21-H···O18 2.22 Å | 0.00
2: C1-N2-C4-N5 -6°; S7-C8-O9-C10 -9°; C8-O9-C10-C11 -180°; O9-C10-C11-C12 -178°; C14-C15-S16-N17 71°; C10 on C11 equatorial; S16 on C15 equatorial; N21 on C20 axial | 1.39
3: C1-N2-C4-N5 -137°; S7-C8-O9-C10 24°; C8-O9-C10-C11 69°; O9-C10-C11-C12 178°; C14-C15-S16-N17 72°; C10 on C11 equatorial; S16 on C15 equatorial; N21 on C20 axial | 1.68
4: C1-N2-C4-N5 114°; S7-C8-O9-C10 135°; C8-O9-C10-C11 -54°; O9-C10-C11-C12 -62°; C14-C15-S16-N17 173°; C10 on C11 equatorial; S16 on C15 equatorial; N21 on C20 axial; hydrogen bond N21-H···O19 2.21 Å | 2.56
5: C1-N2-C4-N5 124°; S7-C8-O9-C10 115°; C8-O9-C10-C11 177°; O9-C10-C11-C12 -69°; C14-C15-S16-N17 69°; C10 on C11 equatorial; S16 on C15 equatorial; N21 on C20 axial | 2.74